Geometry (computed, gas phase, Å, at the energy minimum):

Cn1nc(F)cc1CC(=O)C1(CCO)CCCC1, C13H19FN2O2:

Rotational constants (GHz): 0.706, 0.257, 0.219

37
C13H19FN2O2
C -3.2561 -0.3649 1.4205
H 0.2904 -0.7821 -3.2311
C -0.0822 -0.9556 -2.2181
H 0.0394 1.5825 2.4783
C 0.0780 -0.1400 0.1076
H -3.8489 -0.6632 0.5760
H 0.1952 0.1979 3.5670
C 0.7702 -0.1013 -1.2538
H -1.1419 -0.6996 -2.2110
C 0.2005 -2.3934 -1.7865
H -0.0115 -3.1089 -2.5785
O 1.4890 2.3251 0.3255
H 0.0088 1.8592 -1.8059
C 1.6845 -2.3886 -1.3659
H -1.7735 0.6853 -0.6322
C 1.9691 2.1497 -1.0059
H -0.4278 -2.6538 -0.9348
H 2.6176 -0.7282 -0.2712
H 1.8239 -2.9340 -0.4362
C -1.1804 0.7071 0.2812
C -3.5368 -0.5136 2.7817
C 0.9605 1.3246 -1.7766
C -2.0304 0.2778 1.4226
H 2.0961 3.1198 -1.4926
C -0.4612 1.0046 3.2502
H 2.9365 1.6424 -0.9946
H 2.3064 -2.8637 -2.1232
C 2.0767 -0.9053 -1.1982
H 1.3108 1.2548 -2.8096
N -2.6105 -0.0265 3.5749
H 2.1778 2.7431 0.8444
N -1.6895 0.4671 2.7154
O 0.4781 -0.8462 1.0051
F -4.6214 -1.0688 3.3029
H 2.7092 -0.5840 -2.0288
H -0.8428 1.7377 0.4067
H -0.7037 1.6428 4.0948

CC(C)(C)[C@@H]1CC[C@H](C=O)CC1, C11H20O:

Rotational constants (GHz): 1.645, 0.569, 0.543

32
C11H20O
C -1.9539 -1.2969 -0.3952
H 1.4942 3.0721 -0.3809
H 2.8660 0.6158 0.6509
H -1.5954 -2.1248 -1.0107
C 1.1448 1.1722 -2.2749
H 3.3431 1.4318 -0.8310
H 0.7032 -1.0941 -0.9100
C -0.3771 -1.8234 1.4985
C -1.8342 -1.6937 1.0776
H -2.3514 -2.6512 1.2178
O -2.1985 -0.1978 2.9416
C 2.6943 0.6554 -0.4234
H 1.3671 0.2466 -2.8098
C -2.6070 -0.7206 1.9331
C 0.3371 -0.2275 -0.3407
H 3.0015 -0.2996 -0.8545
H -1.2536 0.2006 -1.7590
H 1.4750 -0.7561 1.4288
H 0.1592 1.5171 -2.5842
H -0.3187 -2.0105 2.5706
H -3.0034 -1.1399 -0.6568
H -1.5478 0.7988 -0.1367
C 0.8333 2.2643 -0.0629
H -3.6336 -0.5078 1.5743
H 0.0793 0.2569 1.7469
C 0.4379 -0.5806 1.1459
C 1.2340 0.9643 -0.7611
H 0.9111 2.1809 1.0207
H 1.8686 1.9247 -2.5904
H -0.1866 2.5580 -0.3106
H 0.0509 -2.6913 0.9899
C -1.1393 -0.0438 -0.7036

C=C[C@H](N/C=C/C(F)F)Oc1ccccc1, C12H13F2NO:

Rotational constants (GHz): 0.811, 0.241, 0.201

29
C12H13F2NO
O -0.5702 0.4690 0.1110
H 1.6042 4.1733 -1.1156
C -0.8830 -0.9029 -0.1323
C 0.5425 -1.8786 3.0618
C 1.1813 3.2297 -1.4301
C 0.5656 2.4151 -0.4942
C 0.7141 1.6213 -3.1473
H 2.2136 -1.3460 4.3380
F 2.8301 -2.2807 2.7046
H -1.6344 -1.3985 1.7098
N -0.8539 -1.6099 1.1071
H -0.2830 -1.8087 3.7575
C 1.8759 -2.1305 3.6615
H -2.8024 0.9493 -0.7818
H -4.0377 -0.2547 -1.4564
H 0.7638 1.3076 -4.1804
F 1.8577 -3.2892 4.3881
C 0.0803 0.7957 -2.2194
C -3.0700 -0.0716 -1.0140
C -2.2325 -1.0744 -0.7685
H 1.2152 -1.8102 1.0754
H -0.1008 -1.3243 -0.7712
C 0.3664 -1.7551 1.7443
H 0.5005 2.6998 0.5460
H 1.7488 3.4688 -3.4920
H -2.4991 -2.0976 -1.0024
C 0.0171 1.1942 -0.8873
H -0.3743 -0.1260 -2.5486
C 1.2644 2.8350 -2.7639

C=C(/C=C/P(C)C)c1cccs1, C10H13PS:

Rotational constants (GHz): 1.199, 0.380, 0.334

25
C10H13PS
H -3.1339 -0.5188 1.9760
H 3.0925 -1.2011 1.5562
C 1.7052 -2.6713 -0.7338
C -3.3058 0.2988 1.2778
H -4.0626 1.6718 -1.2944
C -3.0111 1.3856 -1.2695
S 1.9325 1.1823 -0.8679
H 4.3801 1.0912 1.7635
H -0.8337 -2.1870 -1.0453
C -0.3201 -1.3328 -0.6155
C 3.1787 1.8106 0.1220
C 1.9710 -0.3450 -0.0669
C -1.0475 -0.2742 -0.2273
C 3.6075 0.8929 1.0372
P -2.8498 -0.2391 -0.4212
C 2.9163 -0.3431 0.9253
H 1.1019 -3.5268 -1.0044
H -0.5531 0.5852 0.2195
H 2.7750 -2.8025 -0.6646
H -2.4428 2.1676 -0.7635
H -4.3663 0.5487 1.3021
H -2.7296 1.1683 1.5983
C 1.1324 -1.4795 -0.4896
H -2.6586 1.2966 -2.2957
H 3.5218 2.8216 -0.0182

NS(=O)(=O)[C@H]1CC[C@@H]2CCCCCC[C@H]21, C11H21NO2S:

Rotational constants (GHz): 1.049, 0.376, 0.314

36
C11H21NO2S
C -1.4023 -1.1610 -1.2327
H -0.5900 0.8335 -1.1091
H -3.5844 -1.6906 3.1763
H 0.5138 0.6596 2.3728
H 0.6194 -0.1743 -2.9249
H 2.5369 1.1553 1.0017
S -2.2994 -0.4416 1.8827
H -0.4783 1.5522 1.2490
H -4.2095 -1.5543 1.6250
H 1.0609 -0.9772 0.5704
C 0.1486 -0.3716 0.5327
H 3.4054 1.9342 -1.4585
O -2.8849 0.4327 0.9109
H 2.6355 -0.2453 -0.6376
H -0.5905 -2.9000 -0.2341
H 1.7109 2.5447 1.6470
H 2.9920 -0.2223 -2.3372
H 2.0526 2.0495 -2.5585
C 1.5526 2.3873 -0.4904
H 1.9363 3.4072 -0.4339
C -1.3682 -2.1508 -0.0696
H 0.5078 2.4869 -0.7847
H 1.0537 -1.5640 -1.9554
C 2.3531 1.6641 -1.5804
C 1.6238 1.7493 0.9054
H -1.2912 -1.6614 -2.1947
O -1.8760 0.0502 3.1571
C 2.2780 0.1410 -1.5943
C 0.4076 0.9157 1.3174
N -3.3777 -1.6536 2.1885
H -2.3026 -2.6829 0.0936
C -0.9308 -1.3113 1.1305
C 0.9229 -0.4765 -1.9183
H -2.3497 -0.6283 -1.2378
H -0.5386 -1.9113 1.9517
C -0.2376 -0.1851 -0.9604

NS(=O)(=O)[C@H]1CC[C@@H]2CCCCCC[C@@H]21, C11H21NO2S:

Rotational constants (GHz): 1.060, 0.352, 0.297

36
C11H21NO2S
C 0.0612 1.8869 -0.4637
H 0.7418 3.1935 1.0865
H -2.6776 0.2179 0.8605
C -0.6665 0.8775 0.4396
O -2.6523 -2.6063 0.4189
H 1.4359 -1.8823 -0.1704
H -3.0834 -0.5919 -1.3910
H 0.4554 1.3935 -1.3566
O -0.4912 -3.5912 -0.3325
H 1.8983 -1.1776 2.1213
N -2.3258 -3.1914 -1.9717
C 2.1974 -0.5325 1.2912
H -0.3550 -1.2545 -1.8022
C 1.3114 -0.8293 0.0882
H -0.5037 -1.1256 1.1759
S -1.6124 -2.7305 -0.5569
H 3.1357 2.7175 1.0061
H -0.5697 1.2016 1.4759
H 1.4691 3.4894 -0.4751
H 1.3272 1.1576 2.3287
C -0.1782 -0.5819 0.2831
C 1.1710 2.6938 0.2120
H -0.6775 2.6066 -0.8264
H -1.8762 0.4928 -2.0634
H 1.6586 -0.2603 -0.7782
H 2.9137 1.4871 -0.2066
C -2.1464 0.7513 0.0705
C 2.4349 1.9572 0.6571
H -2.6297 1.7166 -0.0773
H 3.2161 -0.8281 1.0271
H -3.3065 -3.3859 -1.8301
H 3.0497 1.0026 2.4907
C 2.2339 0.9195 1.7710
H -1.8354 -3.9735 -2.3814
C -0.9941 -1.1122 -0.9303
C -2.1299 -0.1083 -1.1905